Enthalpies of homolysis, computed (isolated molecules, 298.15 K, some bonds left out, from a machine-learned potential, ±2 kJ/mol):

O=C(O)C(=O)COc1ccccc1:

| bond | radicals formed | enthalpy of homolysis (kJ/mol) |
| --- | --- | --- |
| C-O | O=[C]C(=O)COc1ccccc1 + [OH] | 442 |
| C-C | O=[C]O + O=[C]COc1ccccc1 | 334 |
| C-C | O=[C]C(=O)O + [CH2]Oc1ccccc1 | 342 |
| C-O | [CH2]C(=O)C(=O)O + [O]c1ccccc1 | 231 |
| C-O | [O]CC(=O)C(=O)O + [c]1ccccc1 | 428 |
| C-H | O=C(O)C(=O)[CH]Oc1ccccc1 + [H] | 340 |
| C-H | O=C(O)C(=O)COc1[c]cccc1 + [H] | 469 |
| C-H | O=C(O)C(=O)COc1c[c]ccc1 + [H] | 472 |
| C-H | O=C(O)C(=O)COc1cc[c]cc1 + [H] | 476 |

O=C(O)C(=O)C[SiH3]:

| bond | radicals formed | enthalpy of homolysis (kJ/mol) |
| --- | --- | --- |
| C-O | O=[C]C(=O)C[SiH3] + [OH] | 453 |
| C-C | O=[C]O + O=[C]C[SiH3] | 341 |
| C-C | O=[C]C(=O)O + [CH2][SiH3] | 367 |
| C-Si | [CH2]C(=O)C(=O)O + [SiH3] | 339 |
| C-H | O=C(O)C(=O)[CH][SiH3] + [H] | 393 |
| Si-H | O=C(O)C(=O)C[SiH2] + [H] | 385 |

O=C(O)C(=O)Cc1ccc(Cl)cc1:

| bond | radicals formed | enthalpy of homolysis (kJ/mol) |
| --- | --- | --- |
| C-O | O=[C]C(=O)Cc1ccc(Cl)cc1 + [OH] | 450 |
| C-C | O=[C]O + O=[C]Cc1ccc(Cl)cc1 | 341 |
| C-C | O=[C]C(=O)O + [CH2]c1ccc(Cl)cc1 | 314 |
| C-C | [CH2]C(=O)C(=O)O + Clc1cc[c]cc1 | 400 |
| C-Cl | O=C(O)C(=O)Cc1cc[c]cc1 + [Cl] | 406 |
| C-H | O=C(O)C(=O)[CH]c1ccc(Cl)cc1 + [H] | 338 |
| C-H | O=C(O)C(=O)Cc1[c]cc(Cl)cc1 + [H] | 476 |
| C-H | O=C(O)C(=O)Cc1c[c]c(Cl)cc1 + [H] | 480 |

O=C(O)C(=O)Cc1ccc(F)cc1:

| bond | radicals formed | enthalpy of homolysis (kJ/mol) |
| --- | --- | --- |
| C-O | O=[C]C(=O)Cc1ccc(F)cc1 + [OH] | 450 |
| C-C | O=[C]O + O=[C]Cc1ccc(F)cc1 | 341 |
| C-C | O=[C]C(=O)O + [CH2]c1ccc(F)cc1 | 316 |
| C-C | [CH2]C(=O)C(=O)O + Fc1cc[c]cc1 | 401 |
| C-F | O=C(O)C(=O)Cc1cc[c]cc1 + [F] | 530 |
| C-H | O=C(O)C(=O)[CH]c1ccc(F)cc1 + [H] | 338 |
| C-H | O=C(O)C(=O)Cc1[c]cc(F)cc1 + [H] | 474 |
| C-H | O=C(O)C(=O)Cc1c[c]c(F)cc1 + [H] | 483 |

O=C(O)C(=O)Cc1ccc([N+](=O)[O-])cc1:

| bond | radicals formed | enthalpy of homolysis (kJ/mol) |
| --- | --- | --- |
| C-O | O=[C]C(=O)Cc1ccc([N+](=O)[O-])cc1 + [OH] | 451 |
| C-C | O=[C]O + O=[C]Cc1ccc([N+](=O)[O-])cc1 | 339 |
| C-C | O=[C]C(=O)O + [CH2]c1ccc([N+](=O)[O-])cc1 | 309 |
| C-C | [CH2]C(=O)C(=O)O + O=[N+]([O-])c1cc[c]cc1 | 398 |
| C-H | O=C(O)C(=O)[CH]c1ccc([N+](=O)[O-])cc1 + [H] | 344 |
| C-H | O=C(O)C(=O)Cc1[c]cc([N+](=O)[O-])cc1 + [H] | 476 |
| C-H | O=C(O)C(=O)Cc1c[c]c([N+](=O)[O-])cc1 + [H] | 484 |
| C-N | O=C(O)C(=O)Cc1cc[c]cc1 + O=[N+][O-] | 306 |

O=C(O)CB(O)O:

| bond | radicals formed | enthalpy of homolysis (kJ/mol) |
| --- | --- | --- |
| C-O | O=[C]CB(O)O + [OH] | 464 |
| C-C | O=[C]O + [CH2]B(O)O | 391 |
| C-B | [CH2]C(=O)O + O[B]O | 439 |
| B-O | O=C(O)C[B]O + [OH] | 639 |
| O-H | [O]C(=O)CB(O)O + [H] | 464 |
| C-H | O=C(O)[CH]B(O)O + [H] | 404 |
| O-H | [O]B(O)CC(=O)O + [H] | 489 |

O=C(O)CC(=O)C1CCC1:

| bond | radicals formed | enthalpy of homolysis (kJ/mol) |
| --- | --- | --- |
| C-O | O=[C]CC(=O)C1CCC1 + [OH] | 458 |
| C-C | O=[C]O + [CH2]C(=O)C1CCC1 | 359 |
| C-C | [CH2]C(=O)O + O=[C]C1CCC1 | 329 |
| C-C | O=[C]CC(=O)O + [CH]1CCC1 | 363 |
| O-H | [O]C(=O)CC(=O)C1CCC1 + [H] | 462 |
| C-H | O=C(O)[CH]C(=O)C1CCC1 + [H] | 382 |
| C-H | O=C(O)CC(=O)[C]1CCC1 + [H] | 375 |
| C-H | O=C(O)CC(=O)C1[CH]CC1 + [H] | 419 |
| C-H | O=C(O)CC(=O)C1C[CH]C1 + [H] | 424 |

O=C(O)CC(=O)CF:

| bond | radicals formed | enthalpy of homolysis (kJ/mol) |
| --- | --- | --- |
| C-O | O=[C]CC(=O)CF + [OH] | 458 |
| C-C | O=[C]O + [CH2]C(=O)CF | 353 |
| C-C | [CH2]C(=O)O + O=[C]CF | 334 |
| C-C | O=[C]CC(=O)O + [CH2]F | 355 |
| C-F | [CH2]C(=O)CC(=O)O + [F] | 438 |
| O-H | [O]C(=O)CC(=O)CF + [H] | 466 |
| C-H | O=C(O)[CH]C(=O)CF + [H] | 387 |
| C-H | O=C(O)CC(=O)[CH]F + [H] | 382 |